# Computed heats of reaction (isolated molecules, 298.15 K, ±0.03 eV)

| reaction | type | heat of reaction (eV) |
| --- | --- | --- |
| NCC(C(=O)O)C(=O)O + chlorine, ClCl ⇌ NCC(Cl)(C(=O)O)C(=O)O + hydrogen chloride, Cl | chlorination of a saturated carbon | -1.078 |
| NCC(C(=O)O)C(=O)O ⇌ NCCC(=O)O + carbon dioxide, O=C=O | loss of carbon dioxide | -0.287 |
| NCC(C(=O)O)C(=O)O + methane, C ⇌ CC(CN)C(=O)O + formic acid, O=CO | exchange of groups with methane | 0.374 |
| NCC(C(=O)O)C(=O)O + chlorine, ClCl ⇌ NC(Cl)C(C(=O)O)C(=O)O + hydrogen chloride, Cl | chlorination of a saturated carbon | -1.245 |
| O=C(O)C(Cl)C(=O)O + methanol, CO ⇌ COC(=O)C(Cl)C(=O)O + water, O | esterification with methanol | -0.277 |
| O=C(O)C(Cl)C(=O)O ⇌ O=C(O)CCl + carbon dioxide, O=C=O | loss of carbon dioxide | -0.576 |
| O=C(O)C(Cl)C(=O)O + chlorine, ClCl ⇌ O=C(O)C(Cl)(Cl)C(=O)O + hydrogen chloride, Cl | chlorination of a saturated carbon | -0.935 |
| O=C(O)C(Cl)C(=O)O + methane, C ⇌ CC(Cl)C(=O)O + formic acid, O=CO | exchange of groups with methane | -0.004 |
| CC1=CC(=O)C=CC1=O + hydrogen bromide, Br ⇌ CC1=CC(=O)C(Br)CC1=O | addition of hydrogen bromide to the C=C bond | -0.445 |
| CC1=CC(=O)C=CC1=O + methylamine, CN ⇌ CN=C1C=CC(=O)C=C1C + water, O | imine formation with methylamine | -0.181 |
| CC1=CC(=O)C=CC1=O + water, O ⇌ CC1C(=O)C=CC(=O)C1O | addition of water to the C=C bond | -0.189 |
| CC1=CC(=O)C=CC1=O + hydrogen, [H][H] ⇌ CC1=CC(=O)C=CC1O | hydrogenation of the C=O bond | -0.514 |
| NC1=CC(=O)C=CC1=O + hydrogen bromide, Br ⇌ NC1(Br)CC(=O)C=CC1=O | addition of hydrogen bromide to the C=C bond | -0.236 |
| NC1=CC(=O)C=CC1=O + methanol, CO ⇌ COC1(O)C=CC(=O)C(N)=C1 | addition of methanol to the carbonyl group | 0.000 |
| NC1=CC(=O)C=CC1=O + bromine, BrBr ⇌ NC1(Br)C(=O)C=CC(=O)C1Br | addition of bromine to the C=C bond | -0.577 |
| NC1=CC(=O)C=CC1=O + methylamine, CN ⇌ CN=C1C=CC(=O)C=C1N + water, O | imine formation with methylamine | -0.186 |
| O=C1C=CC(=O)C=C1 + hydrogen bromide, Br ⇌ O=C1C=CC(=O)C(Br)C1 | addition of hydrogen bromide to the C=C bond | -0.430 |
| O=C1C=CC(=O)C=C1 + bromine, BrBr ⇌ O=C1C=CC(=O)C(Br)C1Br | addition of bromine to the C=C bond | -0.829 |
| O=C1C=CC(=O)C=C1 + water, O ⇌ O=C1C=CC(O)(O)C=C1 | hydration of the carbonyl group | 0.006 |
| O=C1C=CC(=O)C=C1 + methylamine, CN ⇌ CN=C1C=CC(=O)C=C1 + water, O | imine formation with methylamine | -0.222 |
| C#CC1C=CC=CC1=O + water, O ⇌ C#CC1C=CC=CC1(O)O | hydration of the carbonyl group | -0.138 |
| C#CC1C=CC=CC1=O + bromine, BrBr ⇌ C#CC1C(=O)C=CC(Br)C1Br | addition of bromine to the C=C bond | -1.088 |
| C#CC1C=CC=CC1=O + hydrogen, [H][H] ⇌ C#CC1C=CCCC1=O | hydrogenation of the C=C bond | -1.045 |
| C#CC1C=CC=CC1=O + hydroxylamine, NO ⇌ C#CC1C=CC=CC1=NO + water, O | oxime formation | -0.541 |
| C=CC1C=CC=CC1=O + hydrogen cyanide, C#N ⇌ C=CC1C=CC=CC1(O)C#N | addition of hydrogen cyanide to the carbonyl group | -0.302 |
| C=CC1C=CC=CC1=O + methane, C ⇌ ethylene, C=C + CC1C=CC=CC1=O | exchange of groups with methane | 0.172 |
| C=CC1C=CC=CC1=O + methylamine, CN ⇌ C=CC1C=CC=CC1=NC + water, O | imine formation with methylamine | -0.020 |
| C=CC1C=CC=CC1=O + hydroxylamine, NO ⇌ C=CC1C=CC=CC1=NO + water, O | oxime formation | -0.515 |
| CC1C=CC=CC1=O + hydrogen chloride, Cl ⇌ CC1CC(Cl)C=CC1=O | addition of hydrogen chloride to the C=C bond | -0.489 |
| CC1C=CC=CC1=O + chlorine, ClCl ⇌ CC1(Cl)C=CC=CC1=O + hydrogen chloride, Cl | chlorination of a saturated carbon | -1.225 |
| CC1C=CC=CC1=O + hydrogen, [H][H] ⇌ CC1C=CCCC1=O | hydrogenation of the C=C bond | -0.978 |
| CC1C=CC=CC1=O + hydrogen, [H][H] ⇌ CC1CCC=CC1=O | hydrogenation of the C=C bond | -1.128 |